## Computed bonds broken and formed (isolated molecules, 298.15 K, bond dissociation enthalpies in kcal/mol, ±0.6 kcal/mol)

CC(=O)NCCCc1ccc(F)cc1 + N → NF + CC(=O)NCCCc1ccccc1
Broken: F-C in CC(=O)NCCCc1ccc(F)cc1 126.6, N-H in N 107.2
Formed: F-N in NF 69.7, C-H in CC(=O)NCCCc1ccccc1 113.0
ΔH = 233.8 - 182.7 = 51.1 kcal/mol